Bond lengths and angles of S=C(CCl)CCc1ccccc1, calculated (isolated molecules, atoms numbered as in the SMILES, hydrogens last)

bond	length (Å)
S1=C2	1.621
C2-C3	1.502
C3-Cl4	1.792
C2-C5	1.505
C5-C6	1.541
C6-C7	1.504
C7:C8	1.394
C8:C9	1.392
C9:C10	1.390
C10:C11	1.392
C11:C12	1.390
C12:C7	1.396

angle	value (degrees)
S1-C2-C3	120.5
S1-C2-C5	122.6
C3-C2-C5	116.8
C2-C3-Cl4	110.2
C2-C5-C6	111.0
C5-C6-C7	112.4
C6-C7-C8	120.9
C6-C7-C12	120.4
C8-C7-C12	118.6
C7-C8-C9	120.7
C8-C9-C10	120.1
C9-C10-C11	119.6
C10-C11-C12	120.1
C11-C12-C7	120.8